Geometry and vibrations, calculated (isolated molecules, Å, at the energy minimum):

**C=CC(=O)CC(=O)F, C5H5FO2**

13
C5H5FO2
C -0.1354 -1.5332 -0.8076
F 1.1184 -2.0134 -0.9028
O 1.3394 -0.1170 1.9164
C -0.4039 -1.0320 0.5794
H -1.1080 0.9787 -0.9989
C 0.5687 0.0702 1.0009
H -0.3176 2.6342 -1.1552
C 0.5391 1.3607 0.2835
C -0.3438 1.6693 -0.6707
H 1.2975 2.0634 0.6008
O -0.8595 -1.5467 -1.7424
H -0.2631 -1.8530 1.2786
H -1.4319 -0.6814 0.6179

Frequencies (harmonic, cm-1): 33, 78, 132, 143, 281, 388, 448, 474, 533, 598, 668, 746, 844, 883, 953, 989, 1026, 1038, 1142, 1230, 1296, 1306, 1320, 1458, 1472, 1667, 1747, 1889, 3091, 3157, 3160, 3194, 3252
Zero-point energy: 58.1 kcal/mol
Entropy at 298.15 K (vibrations below 60 cm^-1 counted as 60): 373.2 J/(mol K)
Rotational constants (GHz): 2.856, 1.731, 1.280

**COC/C=N/CS, C4H9NOS**

16
C4H9NOS
H 1.0202 1.7677 -0.0946
O 0.4350 1.2851 1.8423
H 0.9976 -0.6852 1.4536
H 0.6131 -2.3725 -2.3702
H 2.3117 0.5076 1.4312
H -2.1685 -1.1449 -1.1762
C -1.2292 -1.0502 -1.7307
S -0.4338 -2.6721 -1.5936
H -0.4457 2.5441 0.5505
C 1.3739 0.2287 1.9195
H -1.6181 0.2434 0.4137
H -1.4507 -0.8476 -2.7745
C -0.7143 0.5422 -0.1307
H 1.5555 0.0463 2.9741
C 0.1197 1.6134 0.5065
N -0.3664 -0.0059 -1.2209

Frequencies (harmonic, cm-1): 34, 80, 107, 141, 197, 229, 270, 369, 403, 479, 554, 726, 816, 898, 958, 1000, 1052, 1075, 1125, 1172, 1188, 1226, 1240, 1306, 1312, 1359, 1406, 1480, 1490, 1494, 1502, 1518, 1720, 2708, 3007, 3015, 3018, 3030, 3069, 3099, 3123, 3147
Zero-point energy: 81.7 kcal/mol
Entropy at 298.15 K (vibrations below 60 cm^-1 counted as 60): 393.0 J/(mol K)
Rotational constants (GHz): 4.349, 0.942, 0.814

**COC/C=N\CS, C4H9NOS**

16
C4H9NOS
H 0.1629 -1.8004 0.4884
C -0.5612 -0.2746 -0.8023
H -0.7543 1.3014 1.2914
S -2.2454 -0.3702 1.9982
H 1.7356 0.7515 -1.5847
H 3.2479 -0.1768 -1.5235
H -0.4766 -0.5898 -1.8414
C 0.5073 -0.8434 0.0969
H 0.7086 -0.1894 0.9526
C 2.3594 0.1008 -0.9652
H -2.4136 1.7411 0.8804
H -3.3869 -0.6244 1.3488
C -1.6895 0.9338 0.8624
N -1.5382 0.4854 -0.5104
H 2.6544 0.6501 -0.0660
O 1.6897 -1.0951 -0.6258

Frequencies (harmonic, cm-1): 42, 63, 120, 181, 223, 233, 295, 369, 444, 481, 617, 697, 806, 854, 965, 971, 1034, 1057, 1104, 1161, 1186, 1227, 1242, 1304, 1311, 1353, 1406, 1469, 1485, 1502, 1505, 1516, 1708, 2705, 2998, 3009, 3042, 3056, 3095, 3106, 3137, 3148
Zero-point energy: 81.8 kcal/mol
Entropy at 298.15 K (vibrations below 60 cm^-1 counted as 60): 388.5 J/(mol K)
Rotational constants (GHz): 4.826, 0.998, 0.921

**C[S@](=O)[C@H](c1ccccc1)c1ccc(Cl)cc1, C14H13ClOS**

30
C14H13ClOS
H 1.2120 1.9879 -1.0075
H 1.6125 -3.0567 -1.0673
H -3.4086 1.5878 -2.7243
C 0.0548 -0.6647 0.7827
Cl -0.2401 -1.0711 5.2672
H 0.7593 1.0294 3.6454
C 0.1975 1.8996 -1.3709
S 1.9302 -0.6920 -1.2702
C 0.1716 -0.5651 -0.7105
C -1.7604 0.5722 -1.8068
H -1.0006 -2.8400 3.1834
H 2.1210 -2.2977 0.4831
H -2.2759 -0.3791 -1.7658
C -2.4004 1.6806 -2.3457
C 0.4992 0.3621 1.6175
C -0.1260 -0.9180 3.5471
C -0.4441 3.0077 -1.9154
C 2.2624 -2.3212 -0.5955
H -0.2965 -1.4422 -1.1650
H -0.8294 -2.6208 0.7251
C -0.5785 -1.9511 2.7393
O 2.7444 0.2507 -0.4632
H 0.9208 1.2591 1.1908
C -0.4791 -1.8168 1.3600
H 3.3013 -2.5335 -0.8351
C -1.7419 2.9041 -2.4007
C -0.4592 0.6689 -1.3116
H -2.2354 3.7680 -2.8225
C 0.4126 0.2381 2.9977
H 0.0765 3.9537 -1.9612

Frequencies (harmonic, cm-1): 31, 38, 55, 71, 81, 125, 146, 203, 223, 235, 253, 264, 318, 336, 361, 377, 410, 416, 466, 512, 529, 618, 623, 639, 695, 697, 713, 722, 744, 770, 826, 836, 858, 866, 876, 944, 952, 960, 972, 978, 996, 1014, 1018, 1035, 1053, 1102, 1104, 1121, 1125, 1174, 1182, 1201, 1208, 1210, 1228, 1286, 1314, 1327, 1332, 1348, 1372, 1439, 1452, 1470, 1487, 1529, 1533, 1618, 1630, 1642, 1652, 3041, 3049, 3150, 3157, 3168, 3172, 3184, 3192, 3200, 3208, 3209, 3213, 3226
Zero-point energy: 146.0 kcal/mol
Entropy at 298.15 K (vibrations below 60 cm^-1 counted as 60): 530.1 J/(mol K)
Rotational constants (GHz): 0.578, 0.236, 0.198

**C[S@](=O)[C@@H](c1ccccc1)c1ccc(Cl)cc1, C14H13ClOS**

30
C14H13ClOS
C -2.1591 -1.0558 0.9173
C -2.8241 -1.2152 2.1257
H -1.1954 -0.4331 -1.3806
H -2.2706 -1.8112 0.1500
H -0.0006 2.5485 -3.3932
C 1.7307 0.2044 0.2543
C -1.8813 0.8712 2.8936
S -0.7781 1.8765 -1.2962
O 0.1592 2.7429 -0.5386
H 3.7697 0.1950 0.9035
C -2.6774 -0.2444 3.1067
H -0.6094 1.8951 1.5101
C 3.4479 -1.2038 -0.6920
H 1.0256 1.2499 -2.7216
H 4.4745 -1.5407 -0.7127
Cl -3.5045 -0.4281 4.6164
H -3.4499 -2.0762 2.3066
C 2.5183 -1.7429 -1.5736
H 0.4784 -1.7206 -2.2354
C 0.7925 -0.3286 -0.6315
C 1.2003 -1.3018 -1.5450
C 0.0046 1.5878 -2.8842
C -1.2166 1.0174 1.6810
C -1.3483 0.0542 0.6785
H -0.5694 0.8590 -3.4547
H 2.8162 -2.5029 -2.2821
C 3.0503 -0.2302 0.2184
H 1.4333 0.9646 0.9601
H -1.7854 1.6191 3.6666
C -0.6315 0.1501 -0.6474

Frequencies (harmonic, cm-1): 30, 37, 56, 69, 85, 119, 150, 210, 222, 226, 245, 263, 324, 331, 366, 398, 410, 416, 452, 503, 534, 620, 627, 635, 694, 700, 707, 729, 733, 784, 817, 848, 853, 867, 875, 929, 953, 966, 973, 984, 1002, 1006, 1019, 1036, 1051, 1100, 1104, 1122, 1126, 1174, 1182, 1202, 1206, 1209, 1228, 1285, 1311, 1330, 1333, 1346, 1371, 1439, 1452, 1469, 1487, 1530, 1532, 1616, 1630, 1644, 1650, 3042, 3046, 3150, 3159, 3164, 3176, 3185, 3196, 3198, 3207, 3212, 3214, 3223
Zero-point energy: 146.0 kcal/mol
Entropy at 298.15 K (vibrations below 60 cm^-1 counted as 60): 530.1 J/(mol K)
Rotational constants (GHz): 0.648, 0.219, 0.191

**COCC[C@H](CC=O)c1ccc(Cl)cc1, C12H15ClO2**

30
C12H15ClO2
C 0.0443 0.6864 3.6106
H 0.1360 -2.3578 0.3693
O -2.6864 0.7932 -2.0200
O -0.6154 -0.0102 2.5795
C 0.2347 -0.9580 1.9704
C 2.2847 0.3161 -1.9397
H 3.1001 -0.1677 -2.4566
C -2.5355 -0.3861 -2.2261
C -1.7687 -1.3145 -1.3236
H -0.6143 2.0787 -0.0984
Cl 3.6416 2.6150 -2.3499
C 0.1555 0.2025 -0.7782
C -0.5162 -1.6115 0.8313
H 0.3886 0.0016 4.3919
H 1.2060 -1.4905 -1.5946
C -0.9947 -0.6039 -0.2191
C 0.2011 1.5842 -0.6081
H 0.5446 -1.7106 2.7054
H 0.9067 1.2373 3.2231
H -1.3807 -2.1427 1.2349
H 1.1388 -0.4608 1.5981
H -0.6671 1.3871 4.0380
H -1.6740 0.0921 0.2717
H 1.2967 3.4066 -0.9584
C 1.2098 -0.4170 -1.4510
H -2.9909 -0.8585 -3.1154
C 1.2674 2.3351 -1.0899
H -2.5025 -2.0080 -0.8966
C 2.3030 1.6911 -1.7512
H -1.1129 -1.9295 -1.9475

Frequencies (harmonic, cm-1): 25, 38, 47, 64, 89, 105, 134, 157, 170, 193, 237, 250, 296, 313, 328, 373, 406, 415, 493, 528, 568, 612, 643, 698, 728, 745, 785, 839, 843, 864, 915, 935, 963, 981, 1019, 1035, 1041, 1081, 1103, 1113, 1122, 1129, 1172, 1186, 1198, 1203, 1222, 1233, 1255, 1274, 1304, 1318, 1329, 1378, 1386, 1398, 1418, 1427, 1448, 1452, 1480, 1482, 1500, 1512, 1528, 1531, 1621, 1645, 1781, 2923, 2981, 2995, 3014, 3015, 3033, 3050, 3054, 3076, 3095, 3140, 3167, 3192, 3210, 3212
Zero-point energy: 154.8 kcal/mol
Entropy at 298.15 K (vibrations below 60 cm^-1 counted as 60): 528.6 J/(mol K)
Rotational constants (GHz): 0.620, 0.339, 0.261